Effects of one substituent (calculated, gas phase, 298.15 K, ±0.6 kcal/mol):

Bond dissociation enthalpy

substituent: molecule; product; bond dissociation enthalpy (kcal/mol)
formyl: O=CC(=O)CCC(=O)CC(=O)O; O=[C]C=O + [CH2]CC(=O)CC(=O)O; 85.8
H: O=CCCC(=O)CC(=O)O; [CH]=O + [CH2]CC(=O)CC(=O)O; 86.2
ethyl: CCC(=O)CCC(=O)CC(=O)O; CC[C]=O + [CH2]CC(=O)CC(=O)O; 87.2
4-methylphenyl: Cc1ccc(C(=O)CCC(=O)CC(=O)O)cc1; Cc1ccc([C]=O)cc1 + [CH2]CC(=O)CC(=O)O; 87.7
acetoxy: CC(=O)OC(=O)CCC(=O)CC(=O)O; CC(=O)O[C]=O + [CH2]CC(=O)CC(=O)O; 91.9
trifluoromethoxy: O=C(O)CC(=O)CCC(=O)OC(F)(F)F; [CH2]CC(=O)CC(=O)O + O=[C]OC(F)(F)F; 96.2

Deprotonation enthalpy

substituent: molecule; product; deprotonation enthalpy (kcal/mol)
nitro: O=C(NC[N+](=O)[O-])OCCc1ccccc1; O=C(N[CH-][N+](=O)[O-])OCCc1ccccc1; 346.1
formyl: O=CCNC(=O)OCCc1ccccc1; O=C[CH-]NC(=O)OCCc1ccccc1; 350.4
acetyl: CC(=O)CNC(=O)OCCc1ccccc1; CC(=O)[CH-]NC(=O)OCCc1ccccc1; 353.0
carboxy: O=C(O)CNC(=O)OCCc1ccccc1; O=C(O)[CH-]NC(=O)OCCc1ccccc1; 357.1
methylsulfonyl: CS(=O)(=O)CNC(=O)OCCc1ccccc1; CS(=O)(=O)[CH-]NC(=O)OCCc1ccccc1; 360.1
methoxycarbonyl: COC(=O)CNC(=O)OCCc1ccccc1; COC(=O)[CH-]NC(=O)OCCc1ccccc1; 360.5
carbamoyl: NC(=O)CNC(=O)OCCc1ccccc1; NC(=O)[CH-]NC(=O)OCCc1ccccc1; 362.4
cyano: N#CCNC(=O)OCCc1ccccc1; N#C[CH-]NC(=O)OCCc1ccccc1; 362.6